Reaction thermochemistry, calculated (isolated molecules, 298.15 K, ±0.03 eV)

reaction: type | heat of reaction (eV)
C=C(C)C(O)C(=O)CO + Cl ⇌ CC(C)(Cl)C(O)C(=O)CO: addition of hydrogen chloride to the C=C bond | -0.707
C=C(C)C(O)C(C)=O + ClCl ⇌ C=C(C)C(O)C(=O)CCl + Cl: chlorination of a saturated carbon | -1.026
C=CCC(O)C(=O)CC + ClCl ⇌ C=CC(Cl)C(O)C(=O)CC + Cl: chlorination of a saturated carbon | -1.245
C=CCCC(=O)C(O)F + Br ⇌ O=C(CCCCBr)C(O)F: addition of hydrogen bromide to the C=C bond | -0.745
CC#CC(O)C(=O)CS + [H][H] ⇌ CC#CC(O)C(O)CS: hydrogenation of the C=O bond | -0.781
CC#CC(O)C(C)=O + [H][H] ⇌ CC#CC(O)C(C)O: hydrogenation of the C=O bond | -0.693
CC(=O)C(N)O + CO ⇌ COC(C)(O)C(N)O: addition of methanol to the carbonyl group | -0.513
CC(=O)C(O)B(O)O + CO ⇌ COC(C)(O)C(O)B(O)O: addition of methanol to the carbonyl group | -0.269
CC(=O)C(O)C#N + ClCl ⇌ N#CC(O)C(=O)CCl + Cl: chlorination of a saturated carbon | -0.988
CC(=O)C(O)C(=O)O + ClCl ⇌ O=C(O)C(O)C(=O)CCl + Cl: chlorination of a saturated carbon | -0.995
CC(=O)C(O)C(C)(C)C + C#N ⇌ CC(C)(C)C(O)C(C)(O)C#N: addition of hydrogen cyanide to the carbonyl group | -0.304
CC(=O)C(O)C(C)C + CN ⇌ CN=C(C)C(O)C(C)C + O: imine formation with methylamine | -0.071